Calculated bonds broken and formed (gas phase, 298.15 K, bond dissociation enthalpies in kcal/mol, ±0.5 kcal/mol)

CN(C)c1cnccc1CO + [H][H] (hydrogen) -> OCc1ccncc1 + CNC (dimethylamine); broken C-N in CN(C)c1cnccc1CO 95.0, H-H in [H][H] (hydrogen) 104.1; formed C-H in OCc1ccncc1 113.1, N-H in CNC (dimethylamine) 93.8; ΔH 199.1 - 206.9 = -7.8 kcal/mol

CN(C)c1cnccc1N + N (ammonia) -> NN (hydrazine) + CN(C)c1cccnc1 (3-dimethylaminopyridine); broken N-C in CN(C)c1cnccc1N 105.4, N-H in N (ammonia) 107.2; formed N-N in NN (hydrazine) 65.4, C-H in CN(C)c1cccnc1 (3-dimethylaminopyridine) 110.7; ΔH 212.6 - 176.1 = 36.5 kcal/mol

CN(C)c1cnccc1[N+](=O)[O-] + [H][H] (hydrogen) -> CNC (dimethylamine) + O=[N+]([O-])c1ccncc1; broken N-C in CN(C)c1cnccc1[N+](=O)[O-] 93.6, H-H in [H][H] (hydrogen) 104.1; formed N-H in CNC (dimethylamine) 93.8, C-H in O=[N+]([O-])c1ccncc1 116.3; ΔH 197.7 - 210.1 = -12.4 kcal/mol